## Electron affinities of radicals (calculated, gas phase, 298.15 K, machine-learned potential, ±0.5 kcal/mol)

radical: anion; electron affinity (kcal/mol)
- CSC1COC(=O)[C]1B(O)O: CSC1COC(=O)[C-]1B(O)O; 65.5
- CSC1COC(=O)C1B([O])O: CSC1COC(=O)C1B([O-])O; 86.7
- [C]#CCS(=O)(=O)NCC(=O)OC: [C-]#CCS(=O)(=O)NCC(=O)OC; 88.3
- C#C[CH]S(=O)(=O)NCC(=O)OC: C#C[CH-]S(=O)(=O)NCC(=O)OC; 57.2
- C#CCS(=O)(=O)[N]CC(=O)OC: C#CCS(=O)(=O)[N-]CC(=O)OC; 81.2
- C#CCS(=O)(=O)N[CH]C(=O)OC: C#CCS(=O)(=O)N[CH-]C(=O)OC; 49.4
- CN(C)C1=NC(C(F)(F)F)=C[N]1: CN(C)c1nc(C(F)(F)F)c[n-]1; 56.9